Calculated positions (Å) and forces (meV/Å, ±9), a distorted molecule. Atoms in the order of the SMILES, hydrogens last

CP(C)[C@@H](C=O)/C=C/Oc1ccccc1:

Energy above the relaxed shape: 4442 meV

| atom | x (Å) | y (Å) | z (Å) | Fx (meV/Å) | Fy (meV/Å) | Fz (meV/Å) |
| --- | --- | --- | --- | --- | --- | --- |
| C1 | 2.848 | -1.816 | 1.635 | -1854 | 3648 | -3029 |
| P2 | 3.302 | -0.089 | 0.890 | 92 | -1607 | -1099 |
| C3 | 2.089 | 1.009 | 1.585 | -1450 | -1322 | 3205 |
| C4 | 2.553 | -0.278 | -0.888 | -2146 | 3154 | 1103 |
| C5 | 3.563 | -1.041 | -1.621 | 386 | 8166 | 1073 |
| O6 | 3.370 | -2.090 | -1.952 | -1324 | -10168 | -2668 |
| C7 | 1.176 | -0.844 | -1.016 | -2789 | -1090 | 2486 |
| C8 | -0.019 | -0.163 | -0.946 | 2038 | -1283 | -1980 |
| O9 | -1.310 | -0.656 | -1.210 | 4595 | -1214 | 1335 |
| C10 | -2.189 | 0.047 | -0.556 | -7946 | 458 | -3413 |
| C11 | -3.495 | -0.205 | -1.257 | 3009 | 2547 | 4929 |
| C12 | -4.620 | 0.351 | -0.755 | -3135 | 832 | 304 |
| C13 | -4.624 | 1.302 | 0.258 | 3775 | 1746 | 792 |
| C14 | -3.270 | 1.723 | 0.753 | -8594 | 3347 | 2168 |
| C15 | -2.244 | 1.117 | 0.316 | 10336 | -2676 | -162 |
| H16 | 1.785 | -1.913 | 1.626 | -536 | -346 | 291 |
| H17 | 3.342 | -2.508 | 1.075 | 1104 | -2027 | -1658 |
| H18 | 3.294 | -1.740 | 2.515 | 1417 | -64 | 4230 |
| H19 | 2.069 | 1.951 | 1.098 | 546 | 1150 | 105 |
| H20 | 1.043 | 0.657 | 1.515 | 378 | -261 | -176 |
| H21 | 2.280 | 0.978 | 2.756 | -203 | 817 | -2359 |
| H22 | 2.359 | 0.831 | -1.213 | 1306 | -1669 | 280 |
| H23 | 4.414 | -0.524 | -1.979 | 1657 | 1140 | 79 |
| H24 | 0.950 | -1.861 | -0.662 | 828 | -196 | -929 |
| H25 | -0.069 | 0.847 | -1.137 | 299 | 2473 | -53 |
| H26 | -3.584 | -1.041 | -1.769 | -35 | -3441 | -3016 |
| H27 | -5.617 | 0.056 | -1.169 | 1023 | 210 | 276 |
| H28 | -5.426 | 1.937 | 0.584 | -585 | -428 | -45 |
| H29 | -3.192 | 2.595 | 1.509 | -166 | -1692 | -1392 |
| H30 | -1.186 | 1.380 | 0.758 | -2027 | -201 | -680 |